## Geometry, calculated (isolated molecules, Å, at the energy minimum)

### C[C@@H]1CC[C@@H](C=O)CC1, C8H14O

Rotational constants (GHz): 3.876, 0.940, 0.806

23
C8H14O
C -2.63 0.14 0.91
H -2.83 0.73 1.80
C 2.85 -0.18 -1.00
H 3.05 -0.73 -1.94
H 1.99 0.13 1.60
C 1.24 0.38 0.86
C 1.48 -0.41 -0.42
O 3.69 0.55 -0.53
C -0.16 0.12 1.39
H -0.34 0.71 2.29
H 0.49 0.94 -1.77
C -0.98 -0.38 -0.92
H -1.08 -1.44 -0.69
H 1.36 1.44 0.63
H -1.74 -0.14 -1.67
H 1.43 -1.49 -0.20
C -1.24 0.42 0.36
H -0.25 -0.93 1.69
H -3.40 0.38 0.17
H 0.59 -0.71 -2.37
C 0.41 -0.11 -1.47
H -2.74 -0.92 1.17
H -1.18 1.48 0.10

### O=S(=O)(N[C@H]1O[C@H]2CCC[C@H]12)c1ccccc1, C12H15NO3S

Rotational constants (GHz): 0.757, 0.271, 0.224

32
C12H15NO3S
H 2.36 -4.22 0.80
C 0.35 -1.76 1.12
C -1.30 2.48 -2.29
H 0.23 -1.58 2.19
O 1.47 3.07 -1.65
O 0.90 2.98 0.78
H 1.78 -3.96 2.43
H 3.64 -2.24 1.11
H 1.01 0.64 1.51
C -3.58 2.14 -1.61
O -0.28 -0.64 0.42
C 0.39 -3.24 0.88
H -3.92 1.86 0.49
S 0.80 2.47 -0.55
C -1.84 2.14 0.05
C -0.91 2.36 -0.96
N 1.37 0.93 -0.48
C 1.84 -3.51 1.44
H 1.78 -1.63 -0.38
C 1.70 -1.30 0.66
H 0.33 -3.47 -0.19
H -0.55 2.67 -3.05
C -2.64 2.37 -2.61
H -0.37 -3.82 1.41
H 2.69 -1.78 2.53
H -4.63 2.06 -1.87
C 2.63 -2.14 1.50
H -1.52 2.07 1.08
C -3.19 2.03 -0.28
H -2.96 2.46 -3.64
H 1.42 0.50 -1.40
C 1.02 0.07 0.59